# Computed tautomers (gas phase, 298.15 K, ±0.018 eV)

tautomer A: tautomer B | ΔH (A to B) (eV) | ΔG (A to B) (eV)
C=C(O)CCC(CN)C1CO1: CC(=O)CCC(CN)C1CO1 | -0.576 | -0.583
CC(O)=CCC(CN)C1CO1: CC(=O)CCC(CN)C1CO1 | -0.349 | -0.396
CC(O)=NC(C)CN: CC(=O)NC(C)CN | -0.497 | -0.547
C=C(O)NC(C)CN: CC(=O)NC(C)CN | -1.044 | -1.115
CC(O)=NCC(CN)CCO: CC(=O)NCC(CN)CCO | -0.584 | -0.574
C=C(O)NCC(CN)CCO: CC(=O)NCC(CN)CCO | -1.151 | -1.224
CC(O)=NCC([SiH3])CN: CC(=O)NCC([SiH3])CN | -0.694 | -0.657
C=C(O)NCC([SiH3])CN: CC(=O)NCC([SiH3])CN | -1.195 | -1.216
C=C(O)OC(CN)Cc1ccc(C)cc1: CC(=O)OC(CN)Cc1ccc(C)cc1 | -1.173 | -1.238
C=C(O)OCC(C)CN: CC(=O)OCC(C)CN | -1.105 | -1.150
CC(CN)C(=N)O: CC(CN)C(N)=O | -0.503 | -0.528
CC(CN)=C(N)O: CC(CN)C(N)=O | -0.920 | -0.894
CC(C=C(O)O)CN: CC(CN)CC(=O)O | -0.913 | -0.935
CC(C=C(N)O)CN: CC(CN)CC(N)=O | -0.878 | -0.881
CC(CN)CC(=N)O: CC(CN)CC(N)=O | -0.507 | -0.528
CCC(C=C(N)O)CN: CCC(CN)CC(N)=O | -0.861 | -0.875
CCC(CN)CC(=N)O: CCC(CN)CC(N)=O | -0.565 | -0.564
COC(O)=CC(Br)CN: COC(=O)CC(Br)CN | -0.833 | -0.870